**Computed effects of one substituent (isolated molecules, 298.15 K, from a machine-learned potential, ±0.5 kcal/mol)**

Bond dissociation enthalpy:

| substituent | molecule | product | bond dissociation enthalpy (kcal/mol) |
| --- | --- | --- | --- |
| cyano | N#CC1NC(=O)NC1=O | N#C[C]1NC(=O)NC1=O + [H] | 78.5 |
| mercapto | O=C1NC(=O)C(S)N1 | O=C1N[C](S)C(=O)N1 + [H] | 79.8 |
| carboxymethyl | O=C(O)CC1NC(=O)NC1=O | O=C(O)C[C]1NC(=O)NC1=O + [H] | 83.8 |
| bromo | O=C1NC(=O)C(Br)N1 | O=C1N[C](Br)C(=O)N1 + [H] | 87.0 |
| benzyl | O=C1NC(=O)C(Cc2ccccc2)N1 | O=C1N[C](Cc2ccccc2)C(=O)N1 + [H] | 83.2 |
| 4-aminophenyl | Nc1ccc(C2NC(=O)NC2=O)cc1 | Nc1ccc([C]2NC(=O)NC2=O)cc1 + [H] | 74.2 |
| methoxymethyl | COCC1NC(=O)NC1=O | COC[C]1NC(=O)NC1=O + [H] | 84.2 |
| methoxy | COC1NC(=O)NC1=O | CO[C]1NC(=O)NC1=O + [H] | 82.9 |
| chloromethyl | O=C1NC(=O)C(CCl)N1 | O=C1N[C](CCl)C(=O)N1 + [H] | 83.8 |
| 4-methylphenyl | Cc1ccc(C2NC(=O)NC2=O)cc1 | Cc1ccc([C]2NC(=O)NC2=O)cc1 + [H] | 75.0 |
| fluoro | O=C1NC(=O)C(F)N1 | O=C1N[C](F)C(=O)N1 + [H] | 92.0 |
| methylthio | CSC1NC(=O)NC1=O | CS[C]1NC(=O)NC1=O + [H] | 81.2 |
| isopropenyl | C=C(C)C1NC(=O)NC1=O | C=C(C)[C]1NC(=O)NC1=O + [H] | 75.7 |
| 4-chlorophenyl | O=C1NC(=O)C(c2ccc(Cl)cc2)N1 | O=C1N[C](c2ccc(Cl)cc2)C(=O)N1 + [H] | 75.1 |
| nitro | O=C1NC(=O)C([N+](=O)[O-])N1 | O=C1N[C]([N+](=O)[O-])C(=O)N1 + [H] | 86.5 |
| methoxycarbonyl | COC(=O)C1NC(=O)NC1=O | COC(=O)[C]1NC(=O)NC1=O + [H] | 79.7 |
| dimethylamino | CN(C)C1NC(=O)NC1=O | CN(C)[C]1NC(=O)NC1=O + [H] | 80.2 |
| ethynyl | C#CC1NC(=O)NC1=O | C#C[C]1NC(=O)NC1=O + [H] | 75.5 |
| 4-(trifluoromethyl)phenyl | O=C1NC(=O)C(c2ccc(C(F)(F)F)cc2)N1 | O=C1N[C](c2ccc(C(F)(F)F)cc2)C(=O)N1 + [H] | 75.5 |
| methyl | CC1NC(=O)NC1=O | C[C]1NC(=O)NC1=O + [H] | 82.2 |

| substituent | molecule | product | bond dissociation enthalpy (kcal/mol) |
| --- | --- | --- | --- |
| trifluoromethyl | OCc1cccc(C(F)(F)F)c1 | OCc1c[c]cc(C(F)(F)F)c1 + [H] | 113.3 |
| methoxy | COc1cccc(CO)c1 | COc1c[c]cc(CO)c1 + [H] | 112.6 |
| phenyl | OCc1cccc(-c2ccccc2)c1 | OCc1c[c]cc(-c2ccccc2)c1 + [H] | 112.6 |
| methylsulfonyl | CS(=O)(=O)c1cccc(CO)c1 | CS(=O)(=O)c1c[c]cc(CO)c1 + [H] | 113.1 |
| cyclopropyl | OCc1cccc(C2CC2)c1 | OCc1c[c]cc(C2CC2)c1 + [H] | 112.5 |
| cyano | N#Cc1cccc(CO)c1 | N#Cc1c[c]cc(CO)c1 + [H] | 113.3 |
| methyl | Cc1cccc(CO)c1 | Cc1c[c]cc(CO)c1 + [H] | 112.5 |
| H | OCc1ccccc1 | OCc1c[c]ccc1 + [H] | 112.5 |
| chloro | OCc1cccc(Cl)c1 | OCc1c[c]cc(Cl)c1 + [H] | 112.9 |
| methoxycarbonyl | COC(=O)c1cccc(CO)c1 | COC(=O)c1c[c]cc(CO)c1 + [H] | 112.8 |
| 2-hydroxyethyl | OCCc1cccc(CO)c1 | OCCc1c[c]cc(CO)c1 + [H] | 112.6 |
| chloromethyl | OCc1cccc(CCl)c1 | OCc1c[c]cc(CCl)c1 + [H] | 112.8 |
| methylthio | CSc1cccc(CO)c1 | CSc1c[c]cc(CO)c1 + [H] | 112.5 |
| dimethylamino | CN(C)c1cccc(CO)c1 | CN(C)c1c[c]cc(CO)c1 + [H] | 112.2 |
| benzyl | OCc1cccc(Cc2ccccc2)c1 | OCc1c[c]cc(Cc2ccccc2)c1 + [H] | 112.4 |

Proton affinity:

| substituent | molecule | product | proton affinity (kcal/mol) |
| --- | --- | --- | --- |
| methoxycarbonyl | COC(=O)C1CCN(O)C(=O)C1 | COC(=O)C1CCN(O)C(=[OH+])C1 | 216.6 |
| H | O=C1CCCCN1O | ON1CCCCC1=[OH+] | 213.7 |
| nitro | O=C1CC([N+](=O)[O-])CCN1O | O=[N+]([O-])C1CCN(O)C(=[OH+])C1 | 207.4 |
| phenyl | O=C1CC(c2ccccc2)CCN1O | ON1CCC(c2ccccc2)CC1=[OH+] | 215.0 |
| acetoxy | CC(=O)OC1CCN(O)C(=O)C1 | CC(=O)OC1CCN(O)C(=[OH+])C1 | 213.7 |
| amino | NC1CCN(O)C(=O)C1 | NC1CCN(O)C(=[OH+])C1 | 214.6 |
| ethynyl | C#CC1CCN(O)C(=O)C1 | C#CC1CCN(O)C(=[OH+])C1 | 213.4 |
| hydroxymethyl | O=C1CC(CO)CCN1O | OCC1CCN(O)C(=[OH+])C1 | 216.5 |
| carbamoyl | NC(=O)C1CCN(O)C(=O)C1 | NC(=O)C1CCN(O)C(=[OH+])C1 | 216.3 |
| methyl | CC1CCN(O)C(=O)C1 | CC1CCN(O)C(=[OH+])C1 | 214.5 |
| tert-butyl | CC(C)(C)C1CCN(O)C(=O)C1 | CC(C)(C)C1CCN(O)C(=[OH+])C1 | 216.3 |
| vinyl | C=CC1CCN(O)C(=O)C1 | C=CC1CCN(O)C(=[OH+])C1 | 213.2 |
| methoxy | COC1CCN(O)C(=O)C1 | COC1CCN(O)C(=[OH+])C1 | 215.4 |
| formyl | O=CC1CCN(O)C(=O)C1 | O=CC1CCN(O)C(=[OH+])C1 | 213.3 |
| hydroxy | O=C1CC(O)CCN1O | OC1CCN(O)C(=[OH+])C1 | 212.6 |
| carboxy | O=C(O)C1CCN(O)C(=O)C1 | O=C(O)C1CCN(O)C(=[OH+])C1 | 214.2 |
| bromo | O=C1CC(Br)CCN1O | ON1CCC(Br)CC1=[OH+] | 208.9 |
| mercapto | O=C1CC(S)CCN1O | ON1CCC(S)CC1=[OH+] | 210.4 |
| trifluoromethyl | O=C1CC(C(F)(F)F)CCN1O | ON1CCC(C(F)(F)F)CC1=[OH+] | 208.3 |
| aminomethyl | NCC1CCN(O)C(=O)C1 | NCC1CCN(O)C(=[OH+])C1 | 218.3 |